## Conformers, computed (gas phase, atoms numbered as in the SMILES, hydrogens last, ±0.004 eV)

### Cc1ccc(CC(=O)OC(=O)CCC#N)cc1

conformer: shape | energy above the lowest (eV)
1: C4-C5-C6-C7 -83°; C5-C6-C7-O8 102°; C6-C7-O9-C10 135°; C7-O9-C10-O11 161°; O9-C10-C12-C13 -153° | 0.000
2: C4-C5-C6-C7 58°; C5-C6-C7-O8 -136°; C6-C7-O9-C10 40°; C7-O9-C10-O11 27°; O9-C10-C12-C13 -173° | 0.014
3: C4-C5-C6-C7 59°; C5-C6-C7-O8 -137°; C6-C7-O9-C10 41°; C7-O9-C10-O11 27°; O9-C10-C12-C13 -172° | 0.014
4: C4-C5-C6-C7 -77°; C5-C6-C7-O8 101°; C6-C7-O9-C10 151°; C7-O9-C10-O11 149°; O9-C10-C12-C13 -160° | 0.028
5: C4-C5-C6-C7 94°; C5-C6-C7-O8 100°; C6-C7-O9-C10 150°; C7-O9-C10-O11 151°; O9-C10-C12-C13 -159° | 0.029

### CCCNC(=O)OCBr

1: C1-C2-C3-N4 -63°; C2-C3-N4-C5 97°; C3-N4-C5-O6 -170°; N4-C5-O7-C8 -175°; C5-O7-C8-Br9 88° | 0.000
2: C1-C2-C3-N4 -63°; C2-C3-N4-C5 101°; C3-N4-C5-O6 -178°; N4-C5-O7-C8 172°; C5-O7-C8-Br9 -88° | 0.018
3: C1-C2-C3-N4 -179°; C2-C3-N4-C5 80°; C3-N4-C5-O6 8°; N4-C5-O7-C8 -179°; C5-O7-C8-Br9 -180° | 0.046
4: C1-C2-C3-N4 -62°; C2-C3-N4-C5 101°; C3-N4-C5-O6 4°; N4-C5-O7-C8 -179°; C5-O7-C8-Br9 177° | 0.048
5: C1-C2-C3-N4 63°; C2-C3-N4-C5 81°; C3-N4-C5-O6 7°; N4-C5-O7-C8 -178°; C5-O7-C8-Br9 179° | 0.049

### O=C(Oc1cncc2sccc12)[C@@H]1S[C@@H]2CCCC[C@@H]21

1: O1-C2-O3-C4 1°; C2-O3-C4-C5 114°; O1-C2-C13-S14 153° | 0.000
2: O1-C2-O3-C4 -7°; C2-O3-C4-C5 90°; O1-C2-C13-S14 144° | 0.001
3: O1-C2-O3-C4 -7°; C2-O3-C4-C5 71°; O1-C2-C13-S14 151° | 0.005
4: O1-C2-O3-C4 -7°; C2-O3-C4-C5 69°; O1-C2-C13-S14 155° | 0.005
5: O1-C2-O3-C4 0°; C2-O3-C4-C5 -110°; O1-C2-C13-S14 163° | 0.014

### O=C(Oc1cncc2sccc12)[C@@H]1S[C@@H]2CCCC[C@H]21

1: O1-C2-O3-C4 -7°; C2-O3-C4-C5 114°; O1-C2-C13-S14 102°; S14 on C15 equatorial; C13 on C20 equatorial | 0.000
2: O1-C2-O3-C4 -3°; C2-O3-C4-C5 -104°; O1-C2-C13-S14 113°; S14 on C15 equatorial; C13 on C20 equatorial | 0.046
3: O1-C2-O3-C4 7°; C2-O3-C4-C5 -111°; O1-C2-C13-S14 -84°; S14 on C15 equatorial; C13 on C20 equatorial | 0.051
4: O1-C2-O3-C4 -2°; C2-O3-C4-C5 -61°; O1-C2-C13-S14 111°; S14 on C15 equatorial; C13 on C20 equatorial | 0.060